**Isomers, calculated (gas phase, 298.15 K)**

**CH3BN4O3 (±1.7 kJ/mol)**

isomer,enthalpy above the lowest of these (kJ/mol)
OB(O)n1nnc(O)n1,0
OB(O)Nc1nnno1,36

**C7H7NO5 (±2 kJ/mol)**

isomer,enthalpy above the lowest of these (kJ/mol)
C#CCCC(=O)OC(=O)C[N+](=O)[O-],475
N#CCCC(=O)OC(=O)CC(=O)O,0

**C8H17N (±0.8 kJ/mol)**

isomer,enthalpy above the lowest of these (kJ/mol)
C[C@@H]1CC[C@H](CN)CC1,8
C[C@@H]1CC[C@@H](CN)CC1,0

**C5H11NO2S (±1.7 kJ/mol)**

isomer,enthalpy above the lowest of these (kJ/mol)
COCC(=O)NCSC,62
COCNC(=O)CSC,48
O=C(CS)NCCCO,0
CSCN(C)C(=O)CO,42

**C10H8ClNO (±1 kJ/mol)**

isomer,enthalpy above the lowest of these (kJ/mol)
C=C/C=C(\C(=O)Cl)c1ccncc1,6
C=C/C=C(/C(=O)Cl)c1ccncc1,0

**C8H16SSi (±0.8 kJ/mol)**

isomer,enthalpy above the lowest of these (kJ/mol)
C[Si](C)(C)[C@H]1CC[C@H]2S[C@H]21,0
C[Si](C)(C)[C@H]1CC[C@@H]2S[C@H]12,3

**C10H11ClN6O4S (±1.3 kJ/mol)**

isomer,enthalpy above the lowest of these (kJ/mol)
CO[C@H](Oc1nnsn1)[C@H](C)c1cnc(N)c(Cl)c1[N+](=O)[O-],7
CO[C@H](Oc1nnsn1)[C@@H](C)c1cnc(N)c(Cl)c1[N+](=O)[O-],0

**C9H16OS (±2 kJ/mol)**

isomer,enthalpy above the lowest of these (kJ/mol)
C=C[C@H](CO)C[C@@H](C=C)SC,162
CS[C@H]1CCCC[C@@H]1C(C)=O,0
CS[C@H]1CCC[C@@H](C(C)=O)C1,3
CS[C@H]1CC[C@@H](CC(C)=O)C1,20
C=C[C@H](C)C[C@H](C=C)[S@](C)=O,200
CS[C@@H]1CC[C@@H](C(C)=O)CC1,2